Tautomeric equilibria (computed, gas phase, 298.15 K, ±0.018 eV):

tautomer A: tautomer B, ΔH (A to B) (eV), ΔG (A to B) (eV), B at equilibrium (%)
COCCC(C)=C(O)OC: COCCC(C)C(=O)OC, -1.023, -1.023, >99
COCCC(C)=[N+]([O-])O: COCCC(C)[N+](=O)[O-], -0.503, -0.470, >99
COP(=O)(OC)OC(C)CC=[N+]([O-])O: COP(=O)(OC)OC(C)CC[N+](=O)[O-], -0.473, -0.515, >99
C=C(O)CCC(C)SC: CSC(C)CCC(C)=O, -0.522, -0.537, >99
CSC(C)CC=C(C)O: CSC(C)CCC(C)=O, -0.449, -0.469, >99
CSC(C)CC=C(N)O: CSC(C)CCC(N)=O, -0.945, -0.955, >99
CSC(C)CCC(=N)O: CSC(C)CCC(N)=O, -0.562, -0.545, >99
C=C(O)OCCC(C)SC: CSC(C)CCOC(C)=O, -1.148, -1.133, >99
CSC(C)CC=[N+]([O-])O: CSC(C)CC[N+](=O)[O-], -0.491, -0.474, >99
CSCCC(C)=CO: CSCCC(C)C=O, -0.282, -0.271, >99
CSCCC(C)N=C(C)O: CSCCC(C)NC(C)=O, -0.560, -0.534, >99
C=C(O)NC(C)CCSC: CSCCC(C)NC(C)=O, -1.128, -1.130, >99
C#CC(C)C=C(O)OC: C#CC(C)CC(=O)OC, -1.128, -1.126, >99
C#CC(C)C=C(C)O: C#CC(C)CC(C)=O, -0.447, -0.483, >99
C#CC(C)CC(=C)O: C#CC(C)CC(C)=O, -0.518, -0.565, >99
C#CC(C)C=C(N)O: C#CC(C)CC(N)=O, -1.005, -1.030, >99
C#CC(C)CC(=N)O: C#CC(C)CC(N)=O, -0.510, -0.533, >99